One bond to hydrogen stretched or pressed, calculated positions (nm) and forces (kJ/mol/nm, ±9). Atoms in the order of the SMILES, hydrogens last

molecule                       bond     relaxed length (nm)  length (nm)  force on H, away from its neighbour (kJ/mol/nm)  energy above the relaxed shape (kJ/mol)
C=C/C=C(\OC(C)=O)C(=O)c1cccs1  C7–H21   0.1084               0.0997       3691                                             14.7
C#CCC(=O)/C=C/[C@@H](O)CF      C10–H19  0.1088               0.1001       3622                                             14.6
CN(/C=C/[S@@](C)=O)CCl         C8–H18   0.1084               0.1409       -4438                                            97.8

C=C/C=C(\OC(C)=O)C(=O)c1cccs1

C1: at (-0.2434, -0.2504, -0.1559); force (16, 0, 15)
C2: at (-0.1387, -0.2216, -0.0775); force (-30, 32, -16)
C3: at (-0.1108, -0.0871, -0.0315); force (-7, -27, -17)
C4: at (-0.0085, -0.0542, 0.0487); force (-10, -20, -2)
O5: at (0.0711, -0.1536, 0.1018); force (-16, 33, -14)
C6: at (0.2058, -0.1316, 0.0918); force (-43, -22, 29)
C7: at (0.2809, -0.2288, 0.1769); force (-3439, -300, 580)
O8: at (0.2522, -0.0455, 0.0226); force (-5, -31, 24)
C9: at (0.0142, 0.0812, 0.1065); force (25, 17, 41)
O10: at (0.0619, 0.0919, 0.2181); force (-11, -5, -26)
C11: at (-0.0242, 0.1991, 0.0279); force (-5, 10, -3)
C12: at (-0.0385, 0.2139, -0.1081); force (3, 9, -6)
C13: at (-0.0680, 0.3473, -0.1452); force (2, -21, 30)
C14: at (-0.0752, 0.4304, -0.0364); force (0, -10, -10)
S15: at (-0.0446, 0.3487, 0.1100); force (-5, -4, -5)
H16: at (-0.3123, -0.1734, -0.1878); force (-3, 6, -1)
H17: at (-0.2624, -0.3513, -0.1894); force (1, -3, -1)
H18: at (-0.0711, -0.2998, -0.0461); force (20, -19, 9)
H19: at (-0.1784, -0.0081, -0.0614); force (-1, 7, -1)
H20: at (0.2479, -0.3302, 0.1559); force (-60, -9, 11)
H21: at (0.3787, -0.2193, 0.1598); force (3620, 344, -631)
H22: at (0.2588, -0.2074, 0.2813); force (-53, -4, 5)
H23: at (-0.0244, 0.1329, -0.1779); force (0, 3, 0)
H24: at (-0.0825, 0.3803, -0.2467); force (0, 8, -16)
H25: at (-0.0969, 0.5359, -0.0358); force (1, 7, 5)

C#CCC(=O)/C=C/[C@@H](O)CF

C1: at (0.1666, -0.2167, 0.2550); force (-17, -29, 21)
C2: at (0.2189, -0.1280, 0.1927); force (5, 24, -11)
C3: at (0.2779, -0.0181, 0.1168); force (9, 7, 13)
C4: at (0.1723, 0.0770, 0.0616); force (-17, 22, -6)
O5: at (0.1812, 0.1965, 0.0801); force (5, -18, -4)
C6: at (0.0624, 0.0155, -0.0170); force (-6, 4, 5)
C7: at (-0.0334, 0.0920, -0.0695); force (12, -7, 4)
C8: at (-0.1479, 0.0399, -0.1494); force (10, -76, 13)
O9: at (-0.1332, -0.0989, -0.1694); force (1, -13, -15)
C10: at (-0.2781, 0.0695, -0.0780); force (511, -3376, -402)
F11: at (-0.3824, 0.0224, -0.1570); force (-60, -57, -49)
H12: at (0.1214, -0.2952, 0.3105); force (8, 6, -8)
H13: at (0.3340, -0.0585, 0.0322); force (4, 0, -9)
H14: at (0.3461, 0.0400, 0.1784); force (-1, -7, -2)
H15: at (0.0618, -0.0917, -0.0309); force (-1, 0, -1)
H16: at (-0.0295, 0.1991, -0.0530); force (3, 8, 4)
H17: at (-0.1500, 0.0923, -0.2458); force (-4, 3, -2)
H18: at (-0.2138, -0.1303, -0.2112); force (8, 6, 0)
H19: at (-0.2913, 0.1678, -0.0646); force (-494, 3557, 475)
H20: at (-0.2820, 0.0168, 0.0173); force (26, -54, -25)

CN(/C=C/[S@@](C)=O)CCl

C1: at (-0.1141, -0.1947, 0.0122); force (-54, -23, -34)
N2: at (-0.1264, -0.0634, 0.0720); force (-67, 391, 132)
C3: at (-0.0160, 0.0196, 0.0690); force (90, 7, -14)
C4: at (0.1077, -0.0142, 0.0308); force (0, -22, -14)
S5: at (0.2351, 0.1070, 0.0510); force (-6, -27, -12)
C6: at (0.2717, 0.1274, -0.1239); force (13, 19, 7)
O7: at (0.1692, 0.2323, 0.0947); force (-5, 27, 12)
C8: at (-0.2524, -0.0015, 0.0636); force (-51, 3275, 1843)
Cl9: at (-0.2980, 0.0487, -0.1069); force (65, -2, 207)
H10: at (-0.0329, -0.2488, 0.0602); force (0, 7, 24)
H11: at (-0.0943, -0.1883, -0.0952); force (-11, 9, 10)
H12: at (-0.2066, -0.2494, 0.0278); force (-6, -14, -2)
H13: at (-0.0326, 0.1209, 0.1038); force (-22, -21, 6)
H14: at (0.1381, -0.1115, -0.0050); force (1, 3, -3)
H15: at (0.1812, 0.1625, -0.1731); force (6, -2, 1)
H16: at (0.3045, 0.0321, -0.1651); force (-2, -7, -6)
H17: at (0.3514, 0.2010, -0.1316); force (-13, -8, 2)
H18: at (-0.2549, 0.1175, 0.1390); force (93, -3804, -2287)
H19: at (-0.3312, -0.0694, 0.0942); force (-29, 193, 128)